Bonds broken and formed, calculated (isolated molecules, 298.15 K, bond dissociation enthalpies in kJ/mol, machine-learned potential, ±2 kJ/mol)

COC(=O)OCC1CC1 + OO → COC(=O)O + OOCC1CC1
Broken: C-O in COC(=O)OCC1CC1 428, O-O in OO 210
Formed: C-O in COC(=O)O 468, O-O in OOCC1CC1 183
ΔH = 638 - 651 = -13 kJ/mol

O=C1OCC1Cl + F → O=C1OCC1(F)Cl + [H][H]
Broken: C-H in O=C1OCC1Cl 396, F-H in F 570
Formed: C-F in O=C1OCC1(F)Cl 439, H-H in [H][H] 435
ΔH = 966 - 874 = 92 kJ/mol

CCCC(CN)CC=O + CCl → CCC=O + CCCC(Cl)CN
Broken: C-C in CCCC(CN)CC=O 339, C-Cl in CCl 350
Formed: C-C in CCC=O 349, C-Cl in CCCC(Cl)CN 364
ΔH = 689 - 713 = -24 kJ/mol

CC(C)C(C)(C)CS + ClCl → CC(C)(Cl)CS + CC(C)Cl
Broken: C-C in CC(C)C(C)(C)CS 338, Cl-Cl in ClCl 242
Formed: C-Cl in CC(C)(Cl)CS 348, C-Cl in CC(C)Cl 357
ΔH = 580 - 705 = -125 kJ/mol

CC(=O)OCCC#N + N → N#CN + CCOC(C)=O
Broken: C-C in CC(=O)OCCC#N 506, N-H in N 449
Formed: C-N in N#CN 489, C-H in CCOC(C)=O 431
ΔH = 955 - 920 = 35 kJ/mol